Heats of reaction, calculated (gas phase, 298.15 K, from a machine-learned potential, ±3 kJ/mol)

reaction: heat of reaction (kJ/mol) | ΔG (kJ/mol)
- FC(F)(F)Oc1cc[nH]c1S + O[N+](=O)[O-] → O=[N+]([O-])c1c[nH]c(S)c1OC(F)(F)F + O: -105 | -98
- FC(F)(F)Oc1cc[nH]c1S + ClCl → FC(F)(F)Oc1c(Cl)c[nH]c1S + Cl: -105 | -102
- FC(F)(F)Oc1cc[nH]c1S + ClCl → FC(F)(F)Oc1cc(Cl)[nH]c1S + Cl: -109 | -108
- FC(F)(F)Oc1cc[nH]c1S + O[N+](=O)[O-] → O=[N+]([O-])c1cc(OC(F)(F)F)c(S)[nH]1 + O: -119 | -113
- N#Cc1ccc(C(N)C(=O)O)cc1 + O → NC(=O)c1ccc(C(N)C(=O)O)cc1: -73 | -26
- N#Cc1ccc(C(N)C(=O)O)cc1 + O[N+](=O)[O-] → N#Cc1ccc(C(N)C(=O)O)c([N+](=O)[O-])c1 + O: -108 | -97
- N#Cc1ccc(C(N)C(=O)O)cc1 + C → CC(=O)O + N#Cc1ccc(CN)cc1: 10 | -3
- N#Cc1ccc(C(N)C(=O)O)cc1 + CO → COC(=O)C(N)c1ccc(C#N)cc1 + O: -22 | -17
- OB(O)n1cnnc1O + O[N+](=O)[O-] → O=[N+]([O-])c1nnc(O)n1B(O)O + O: -48 | -42
- OB(O)n1cnnc1O + ClCl → OB(O)n1c(O)nnc1Cl + Cl: -98 | -96
- CC(C)(C)C(N)C(=O)OCBr + ClCl → CC(C)(CCl)C(N)C(=O)OCBr + Cl: -108 | -104
- CC(C)(C)C(N)C(=O)OCBr + Cl → CC(C)(C)C(N)C(=O)OCCl + Br: 6 | 6
- CC(C)(C)C(N)C(=O)OCBr + C → CC(N)C(C)(C)C + O=COCBr: 52 | 40
- CC(C)(C)C(N)C(=O)OCBr + O → CC(C)(C)C(N)C(=O)O + OCBr: 6 | -2
- NC(=O)c1cncc(Br)c1 + C → Cc1cncc(Br)c1 + NC=O: 28 | 15
- NC(=O)c1cncc(Br)c1 + O[N+](=O)[O-] → NC(=O)c1cc(Br)cnc1[N+](=O)[O-] + O: -101 | -95
- NC(=O)c1cncc(Br)c1 + Cl → NC(=O)c1cncc(Cl)c1 + Br: 5 | 5
- NC(=O)c1cncc(Br)c1 + ClCl → NC(=O)c1cncc(Br)c1Cl + Cl: -102 | -99
- NCN1CCOCC1 + ClCl → NCN1CCOC(Cl)C1 + Cl: -137 | -134
- NCN1CCOCC1 + ClCl → NC(Cl)N1CCOCC1 + Cl: -154 | -152